## Computed heats of reaction (isolated molecules, 298.15 K, from a machine-learned potential, ±0.03 eV)

reaction	type	reaction enthalpy (eV)	Gibbs energy of reaction (eV)
C#Cc1ccc(C)[nH]1 + nitric acid (O[N+](=O)[O-]) = C#Cc1[nH]c(C)cc1[N+](=O)[O-] + water (O)	nitration of the aromatic ring with nitric acid	-1.244	-1.187
C#Cc1ccc(C)[nH]1 + methane (C) = acetylene (C#C) + Cc1ccc(C)[nH]1	exchange of groups with methane	0.389	0.393
C#Cc1ccc(C)[nH]1 + chlorine (ClCl) = C#Cc1[nH]c(C)cc1Cl + hydrogen chloride (Cl)	chlorination of the aromatic ring	-1.178	-1.166
C#Cc1ccc(C)[nH]1 + nitric acid (O[N+](=O)[O-]) = C#Cc1cc([N+](=O)[O-])c(C)[nH]1 + water (O)	nitration of the aromatic ring with nitric acid	-1.350	-1.283
C#Cc1ccc(C)[nH]1 + hydrogen ([H][H]) = C=Cc1ccc(C)[nH]1	hydrogenation of the C#C bond to C=C	-1.812	-1.430
C#Cc1ccc(C)[nH]1 + chlorine (ClCl) = C#Cc1ccc(CCl)[nH]1 + hydrogen chloride (Cl)	chlorination of a saturated carbon	-1.174	-1.148
C#Cc1ccc(F)[nH]1 + nitric acid (O[N+](=O)[O-]) = C#Cc1[nH]c(F)cc1[N+](=O)[O-] + water (O)	nitration of the aromatic ring with nitric acid	-1.171	-1.113
C#Cc1ccc(F)[nH]1 + hydrogen ([H][H]) = C=Cc1ccc(F)[nH]1	hydrogenation of the C#C bond to C=C	-1.836	-1.455
C#Cc1ccc(F)[nH]1 + chlorine (ClCl) = C#Cc1[nH]c(F)cc1Cl + hydrogen chloride (Cl)	chlorination of the aromatic ring	-1.145	-1.131
C#Cc1ccc(F)[nH]1 + nitric acid (O[N+](=O)[O-]) = C#Cc1cc([N+](=O)[O-])c(F)[nH]1 + water (O)	nitration of the aromatic ring with nitric acid	-1.120	-1.064
C#Cc1ccc(F)[nH]1 + chlorine (ClCl) = C#Cc1cc(Cl)c(F)[nH]1 + hydrogen chloride (Cl)	chlorination of the aromatic ring	-1.069	-1.055
C#Cc1ccc(F)[nH]1 + methane (C) = acetylene (C#C) + Cc1ccc(F)[nH]1	exchange of groups with methane	0.357	0.342
C#Cc1ccc(S)[nH]1 + hydrogen ([H][H]) = C=Cc1ccc(S)[nH]1	hydrogenation of the C#C bond to C=C	-1.828	-1.450
C#Cc1ccc(S)[nH]1 + chlorine (ClCl) = C#Cc1[nH]c(S)cc1Cl + hydrogen chloride (Cl)	chlorination of the aromatic ring	-1.155	-1.141
C#Cc1ccc(S)[nH]1 + nitric acid (O[N+](=O)[O-]) = C#Cc1[nH]c(S)cc1[N+](=O)[O-] + water (O)	nitration of the aromatic ring with nitric acid	-1.183	-1.127
C#Cc1ccc(S)[nH]1 + chlorine (ClCl) = C#Cc1cc(Cl)c(S)[nH]1 + hydrogen chloride (Cl)	chlorination of the aromatic ring	-1.155	-1.142
C#Cc1ccc(S)[nH]1 + methane (C) = acetylene (C#C) + Cc1ccc(S)[nH]1	exchange of groups with methane	0.340	0.324
C#Cc1ccc(S)[nH]1 + nitric acid (O[N+](=O)[O-]) = C#Cc1cc([N+](=O)[O-])c(S)[nH]1 + water (O)	nitration of the aromatic ring with nitric acid	-1.281	-1.209